**Electron affinities of radicals, computed (isolated molecules, 298.15 K, ±0.02 eV)**

radical: anion, electron affinity (eV)
O=C1[CH]C(Cc2ccccc2)CCN1Cl: O=C1[CH-]C(Cc2ccccc2)CCN1Cl, 1.966
O=C1[CH]C(Cc2ccccc2)CCN1F: O=C1[CH-]C(Cc2ccccc2)CCN1F, 2.028
O=C1[CH]C(Cc2ccccc2)CCN1O: O=C1[CH-]C(Cc2ccccc2)CCN1O, 1.955
[O]N1CCC(Cc2ccccc2)CC1=O: O=C1CC(Cc2ccccc2)CCN1[O-], 1.557
O=C1CC(Cc2ccccc2)CCN1[S]: O=C1CC(Cc2ccccc2)CCN1[S-], 2.040
O=C1CC(Cl)CC[N]1: O=C1CC(Cl)CC[N-]1, 2.801
[O]CN1CCC(Cl)CC1=O: O=C1CC(Cl)CCN1C[O-], 2.681
[O]N1CCC(Cl)CC1=O: O=C1CC(Cl)CCN1[O-], 1.828
O=C1[CH]C(F)CCN1Br: O=C1[CH-]C(F)CCN1Br, 2.459
O=C1[CH]C(F)CCN1C(F)(F)F: O=C1[CH-]C(F)CCN1C(F)(F)F, 2.599
O=C1[CH]C(O)CCN1: O=C1[CH-]C(O)CCN1, 1.951
[O]C1CCNC(=O)C1: O=C1CC([O-])CCN1, 2.435
O=C1CC(O)CC[N]1: O=C1CC(O)CC[N-]1, 2.581